Reaction thermochemistry, calculated (isolated molecules, 298.15 K, ±0.03 eV)

{"reaction": "COCC(N)CF + C (methane) ⇌ CCOC + NCCF", "type": "exchange of groups with methane", "heat_of_reaction_ev": 0.241}
{"reaction": "COCC(N)CF + ClCl (chlorine) ⇌ COCC(N)C(F)Cl + Cl (hydrogen chloride)", "type": "chlorination of a saturated carbon", "heat_of_reaction_ev": -1.353}
{"reaction": "CC(=O)NC(C(=O)O)c1ccccc1 + ClCl (chlorine) ⇌ CC(=O)NC(C(=O)O)c1cccc(Cl)c1 + Cl (hydrogen chloride)", "type": "chlorination of the aromatic ring", "heat_of_reaction_ev": -1.272}
{"reaction": "CC(=O)NC(C(=O)O)c1ccccc1 + O[N+](=O)[O-] (nitric acid) ⇌ CC(=O)NC(C(=O)O)c1ccccc1[N+](=O)[O-] + O (water)", "type": "nitration of the aromatic ring with nitric acid", "heat_of_reaction_ev": -1.227}
{"reaction": "C#CCOC1CC1 + C (methane) ⇌ C#C (acetylene) + CCOC1CC1", "type": "exchange of groups with methane", "heat_of_reaction_ev": 0.157}
{"reaction": "C#CCOC1CC1 + C (methane) ⇌ C#CC (propyne) + COC1CC1 (methoxycyclopropane)", "type": "exchange of groups with methane", "heat_of_reaction_ev": 0.075}
{"reaction": "CS(=O)C#CCC(N)=O + ClCl (chlorine) ⇌ NC(=O)CC#CS(=O)CCl + Cl (hydrogen chloride)", "type": "chlorination of a saturated carbon", "heat_of_reaction_ev": -1.040}
{"reaction": "CS(=O)C#CCC(N)=O + ClCl (chlorine) ⇌ CS(=O)C#CC(Cl)C(N)=O + Cl (hydrogen chloride)", "type": "chlorination of a saturated carbon", "heat_of_reaction_ev": -0.929}